Effects of one substituent (calculated, gas phase)

Length of the C:C bond:

substituent: molecule, length of the C:C bond (Å)
hydroxymethyl: OCc1coc(Cc2ccccc2)n1, 1.348
H: c1ccc(Cc2ncco2)cc1, 1.348
bromo: Brc1coc(Cc2ccccc2)n1, 1.348
methylsulfonyl: CS(=O)(=O)c1coc(Cc2ccccc2)n1, 1.350
carbamoyl: NC(=O)c1coc(Cc2ccccc2)n1, 1.350
carboxy: O=C(O)c1coc(Cc2ccccc2)n1, 1.350
nitro: O=[N+]([O-])c1coc(Cc2ccccc2)n1, 1.350
hydroxy: Oc1coc(Cc2ccccc2)n1, 1.350
cyclopropyl: c1ccc(Cc2nc(C3CC3)co2)cc1, 1.351
isopropyl: CC(C)c1coc(Cc2ccccc2)n1, 1.351
tert-butyl: CC(C)(C)c1coc(Cc2ccccc2)n1, 1.351
mercapto: Sc1coc(Cc2ccccc2)n1, 1.351
methoxycarbonyl: COC(=O)c1coc(Cc2ccccc2)n1, 1.353
acetoxy: CC(=O)Oc1coc(Cc2ccccc2)n1, 1.353
cyano: N#Cc1coc(Cc2ccccc2)n1, 1.354
acetyl: CC(=O)c1coc(Cc2ccccc2)n1, 1.354
vinyl: C=Cc1coc(Cc2ccccc2)n1, 1.354
formyl: O=Cc1coc(Cc2ccccc2)n1, 1.355
phenyl: c1ccc(Cc2nc(-c3ccccc3)co2)cc1, 1.355
methoxy: COc1coc(Cc2ccccc2)n1, 1.356

Length of the C=O bond:

substituent: molecule, length of the C=O bond (Å)
H: CC(=O)NC[SiH3], 1.218
2-thienyl: O=C(Cc1cccs1)NC[SiH3], 1.219
acetoxy: CC(=O)OCC(=O)NC[SiH3], 1.219
mercapto: O=C(CS)NC[SiH3], 1.220
bromo: O=C(CBr)NC[SiH3], 1.220
formyl: O=CCC(=O)NC[SiH3], 1.221

Length of the N-S bond:

substituent: molecule, length of the N-S bond (Å)
acetamido: CC(=O)NCS(=O)(=O)NCOC(C)=O, 1.619
methylsulfonyl: CC(=O)OCNS(=O)(=O)CS(C)(=O)=O, 1.620
formyl: CC(=O)OCNS(=O)(=O)CC=O, 1.624
chloro: CC(=O)OCNS(=O)(=O)CCl, 1.625
carbamoyl: CC(=O)OCNS(=O)(=O)CC(N)=O, 1.625
bromo: CC(=O)OCNS(=O)(=O)CBr, 1.625
acetoxy: CC(=O)OCNS(=O)(=O)COC(C)=O, 1.626
methoxy: COCS(=O)(=O)NCOC(C)=O, 1.627
isopropyl: CC(=O)OCNS(=O)(=O)CC(C)C, 1.631
hydroxymethyl: CC(=O)OCNS(=O)(=O)CCO, 1.631
phenyl: CC(=O)OCNS(=O)(=O)Cc1ccccc1, 1.634
ethyl: CCCS(=O)(=O)NCOC(C)=O, 1.638
tert-butyl: CC(=O)OCNS(=O)(=O)CC(C)(C)C, 1.638
benzyl: CC(=O)OCNS(=O)(=O)CCc1ccccc1, 1.639
cyclopropyl: CC(=O)OCNS(=O)(=O)CC1CC1, 1.640
methoxycarbonyl: COC(=O)CS(=O)(=O)NCOC(C)=O, 1.641
amino: CC(=O)OCNS(=O)(=O)CN, 1.648
methyl: CCS(=O)(=O)NCOC(C)=O, 1.649
H: CC(=O)OCNS(C)(=O)=O, 1.650
aminomethyl: CC(=O)OCNS(=O)(=O)CCN, 1.653